# Conformers of Cc1c(C(C)(C)C)cccc1C(F)(F)F (calculated, gas phase, atoms numbered as in the SMILES, hydrogens last, ±0.4 kJ/mol)

conformer: shape | relative energy (kJ/mol)
- 1: C2-C3-C4-C5 174°; C10-C11-C12-F13 -112° | 0.00
- 2: C2-C3-C4-C5 -3°; C10-C11-C12-F13 -127° | 13.77